A distorted molecule, calculated positions (Å) and forces (eV/Å, ±0.009). Atoms in the order of the SMILES, hydrogens last

CN(C)[C@H]1CCC[C@@H]1C(=O)N=[N+]=[N-]

Energy above the relaxed shape: 5.935 eV

27
positions, forces
C 1.430 1.795 0.863 0.321 -2.624 -0.965
N 0.266 0.981 1.424 -0.449 -1.751 -0.948
C 0.540 0.372 2.801 6.884 7.308 -4.734
C 0.027 -0.267 0.499 0.156 0.333 3.890
C -1.161 -1.187 1.045 0.596 4.266 4.069
C -1.678 -1.750 -0.129 -0.976 -2.755 -4.228
C -1.586 -0.646 -1.233 -4.624 -3.115 -1.706
C -0.480 0.105 -0.802 4.414 5.839 -3.730
C 0.569 -0.059 -2.013 -10.350 14.974 3.405
O 1.168 -0.934 -2.009 11.137 -15.584 -1.533
N 0.687 1.107 -2.886 -0.555 -1.074 0.751
N 1.607 0.837 -3.713 -13.804 1.307 13.424
N 2.312 0.841 -4.438 14.249 -0.603 -14.334
H 2.302 1.041 0.891 -0.609 1.107 -0.432
H 1.752 2.586 1.590 -0.825 -0.216 -1.169
H 1.239 2.040 -0.352 0.479 -0.088 3.727
H -0.251 0.127 3.217 -7.187 -3.630 3.391
H 1.472 -0.128 2.860 0.483 -1.419 0.040
H 0.734 1.326 3.331 0.328 -0.329 0.299
H 0.982 -0.779 0.563 0.168 -0.586 -0.566
H -0.840 -1.850 1.882 -0.408 0.411 -0.777
H -1.951 -0.391 1.442 1.549 -1.546 -0.287
H -2.658 -2.258 -0.086 0.430 0.368 0.096
H -0.949 -2.484 -0.486 -0.163 -0.483 0.044
H -1.599 -1.109 -2.349 0.296 1.046 2.628
H -2.486 -0.054 -1.165 -0.501 0.174 -0.180
H -0.542 1.244 -0.750 -1.034 -1.328 -0.176